**Calculated reaction enthalpies from bond strengths (gas phase, 298.15 K, bond dissociation enthalpies in kJ/mol, ±2 kJ/mol)**

CC(=O)NC1CCC=CC1P(C)C + ClCl → Cl + CC(=O)NC1C(Cl)CC=CC1P(C)C: ΔH -130.0 kJ/mol
  broken: H-C in CC(=O)NC1CCC=CC1P(C)C 416.0, Cl-Cl in ClCl 242.0
  formed: H-Cl in Cl 431.1, C-Cl in CC(=O)NC1C(Cl)CC=CC1P(C)C 356.9

CC(=O)NCNCC(C)(C)C + ClCl → CCl + CC(=O)NCNCC(C)(C)Cl: ΔH -97.0 kJ/mol
  broken: C-C in CC(=O)NCNCC(C)(C)C 364.8, Cl-Cl in ClCl 242.0
  formed: C-Cl in CCl 349.7, C-Cl in CC(=O)NCNCC(C)(C)Cl 354.1